Enthalpies of isomers of C15H19N3O3S (calculated, isolated molecules, 298.15 K, from a machine-learned potential, ±0.3 kcal/mol)

| isomer | relative enthalpy (kcal/mol) |
| --- | --- |
| C#C[C@H]1CC[C@H](C(C)=O)[C@@](CCOC)(Oc2cnncn2)S1 | 0.0 |
| C#C[C@H]1CC[C@@H](C(C)=O)[C@@](CCOC)(Oc2cnncn2)S1 | 2.2 |
| C#C[C@H]1CC[C@H](C(C)=O)[C@](CCOC)(Oc2cnncn2)S1 | 2.8 |
| C#C[C@H]1CC[C@@H](C(C)=O)[C@](CCOC)(Oc2cnncn2)S1 | 3.9 |